# Heats of reaction (calculated, gas phase, 298.15 K, ±0.03 eV)

reaction: type, heat of reaction (eV), Gibbs energy of reaction (eV)
- C#Cc1ccc(C(C)=O)nn1 + CO ⇌ C#Cc1ccc(C(C)(O)OC)nn1: addition of methanol to the carbonyl group, -0.402, 0.187
- C#Cc1ccc(C(C)=O)nn1 + O[N+](=O)[O-] ⇌ C#Cc1cc([N+](=O)[O-])c(C(C)=O)nn1 + O: nitration of the aromatic ring with nitric acid, -0.805, -0.745
- C#Cc1ccc(C(C)=O)nn1 + C ⇌ C#Cc1ccc(C=O)nn1 + CC: exchange of groups with methane, 0.454, 0.432
- C#Cc1ccc(C(C)=O)nn1 + ClCl ⇌ C#Cc1ccc(C(=O)CCl)nn1 + Cl: chlorination of a saturated carbon, -1.031, -0.998
- C#Cc1ccc(C(N)=O)nn1 + ClCl ⇌ C#Cc1cc(Cl)c(C(N)=O)nn1 + Cl: chlorination of the aromatic ring, -0.972, -0.947
- C#Cc1ccc(C(N)=O)nn1 + O[N+](=O)[O-] ⇌ C#Cc1cc([N+](=O)[O-])c(C(N)=O)nn1 + O: nitration of the aromatic ring with nitric acid, -0.765, -0.705
- C#Cc1ccc(C(N)=O)nn1 + O[N+](=O)[O-] ⇌ C#Cc1nnc(C(N)=O)cc1[N+](=O)[O-] + O: nitration of the aromatic ring with nitric acid, -0.886, -0.830
- C#Cc1ccc(C(N)=O)nn1 + O ⇌ C#Cc1ccc(C(=O)O)nn1 + N: hydrolysis of the C(=O)-N bond, 0.199, 0.217
- C#Cc1ccc(C=C)nn1 + O ⇌ C#Cc1ccc(CCO)nn1: addition of water to the C=C bond, -0.416, 0.087
- C#Cc1ccc(C=C)nn1 + C ⇌ C#C + C=Cc1ccc(C)nn1: exchange of groups with methane, 0.168, 0.136
- C#Cc1ccc(C=C)nn1 + [H][H] ⇌ C=Cc1ccc(C=C)nn1: hydrogenation of the C#C bond to C=C, -1.924, -1.528
- C#Cc1ccc(C=C)nn1 + O ⇌ C#Cc1ccc(C(C)O)nn1: addition of water to the C=C bond, -0.495, 0.000
- C#Cc1ccc(C=O)nn1 + C ⇌ C#C + Cc1ccc(C=O)nn1: exchange of groups with methane, 0.135, 0.107
- C#Cc1ccc(C=O)nn1 + ClCl ⇌ C#Cc1nnc(C=O)cc1Cl + Cl: chlorination of the aromatic ring, -1.169, -1.148
- C#Cc1ccc(C=O)nn1 + C ⇌ C#Cc1ccc(C)nn1 + C=O: exchange of groups with methane, 0.405, 0.320
- C#Cc1ccc(C=O)nn1 + O ⇌ C#Cc1ccc(C(O)O)nn1: hydration of the carbonyl group, -0.276, 0.211